Effects of one substituent (computed, gas phase, 298.15 K, ±2 kJ/mol):

Addition of methanol to the carbonyl group with CO:

substituent	molecule	product	reaction enthalpy (kJ/mol)
phenyl	O=C(Cc1ccccc1)c1cccc(S)c1	COC(O)(Cc1ccccc1)c1cccc(S)c1	-40
methoxycarbonyl	COC(=O)CC(=O)c1cccc(S)c1	COC(=O)CC(O)(OC)c1cccc(S)c1	-42
cyano	N#CCC(=O)c1cccc(S)c1	COC(O)(CC#N)c1cccc(S)c1	-46
bromo	O=C(CBr)c1cccc(S)c1	COC(O)(CBr)c1cccc(S)c1	-46
hydroxymethyl	O=C(CCO)c1cccc(S)c1	COC(O)(CCO)c1cccc(S)c1	-34
chloro	O=C(CCl)c1cccc(S)c1	COC(O)(CCl)c1cccc(S)c1	-48
ethyl	CCCC(=O)c1cccc(S)c1	CCCC(O)(OC)c1cccc(S)c1	-29
methylsulfonyl	CS(=O)(=O)CC(=O)c1cccc(S)c1	COC(O)(CS(C)(=O)=O)c1cccc(S)c1	-52
carbamoyl	NC(=O)CC(=O)c1cccc(S)c1	COC(O)(CC(N)=O)c1cccc(S)c1	-47
fluoro	O=C(CF)c1cccc(S)c1	COC(O)(CF)c1cccc(S)c1	-50
acetoxy	CC(=O)OCC(=O)c1cccc(S)c1	COC(O)(COC(C)=O)c1cccc(S)c1	-45
amino	NCC(=O)c1cccc(S)c1	COC(O)(CN)c1cccc(S)c1	-49
aminomethyl	NCCC(=O)c1cccc(S)c1	COC(O)(CCN)c1cccc(S)c1	-33
benzyl	O=C(CCc1ccccc1)c1cccc(S)c1	COC(O)(CCc1ccccc1)c1cccc(S)c1	-33
dimethylamino	CN(C)CC(=O)c1cccc(S)c1	COC(O)(CN(C)C)c1cccc(S)c1	-50
isopropyl	CC(C)CC(=O)c1cccc(S)c1	COC(O)(CC(C)C)c1cccc(S)c1	-26
ethynyl	C#CCC(=O)c1cccc(S)c1	C#CCC(O)(OC)c1cccc(S)c1	-42
trifluoromethyl	O=C(CC(F)(F)F)c1cccc(S)c1	COC(O)(CC(F)(F)F)c1cccc(S)c1	-39
methylthio	CSCC(=O)c1cccc(S)c1	COC(O)(CSC)c1cccc(S)c1	-44
mercapto	O=C(CS)c1cccc(S)c1	COC(O)(CS)c1cccc(S)c1	-50
H	CC(=O)c1cccc(S)c1	COC(C)(O)c1cccc(S)c1	-31
tert-butyl	CC(C)(C)CC(=O)c1cccc(S)c1	COC(O)(CC(C)(C)C)c1cccc(S)c1	-23
carboxy	O=C(O)CC(=O)c1cccc(S)c1	COC(O)(CC(=O)O)c1cccc(S)c1	-51
acetamido	CC(=O)NCC(=O)c1cccc(S)c1	COC(O)(CNC(C)=O)c1cccc(S)c1	-34
hydroxy	O=C(CO)c1cccc(S)c1	COC(O)(CO)c1cccc(S)c1	-39
methoxy	COCC(=O)c1cccc(S)c1	COCC(O)(OC)c1cccc(S)c1	-45
nitro	O=C(C[N+](=O)[O-])c1cccc(S)c1	COC(O)(C[N+](=O)[O-])c1cccc(S)c1	-55
vinyl	C=CCC(=O)c1cccc(S)c1	C=CCC(O)(OC)c1cccc(S)c1	-41
cyclopropyl	O=C(CC1CC1)c1cccc(S)c1	COC(O)(CC1CC1)c1cccc(S)c1	-39
methyl	CCC(=O)c1cccc(S)c1	CCC(O)(OC)c1cccc(S)c1	-31

Bond dissociation enthalpy:

substituent	molecule	product	bond dissociation enthalpy (kJ/mol)
dimethylphosphoryl	CP(C)(=O)c1cccc(CO)c1	CP(C)(=O)c1cccc([CH]O)c1 + [H]	346
trifluoromethyl	OCc1cccc(C(F)(F)F)c1	O[CH]c1cccc(C(F)(F)F)c1 + [H]	346
difluoromethyl	OCc1cccc(C(F)F)c1	O[CH]c1cccc(C(F)F)c1 + [H]	347
bromo	OCc1cccc(Br)c1	O[CH]c1cccc(Br)c1 + [H]	347
fluoro	OCc1cccc(F)c1	O[CH]c1cccc(F)c1 + [H]	347
tert-butyl	CC(C)(C)c1cccc(CO)c1	CC(C)(C)c1cccc([CH]O)c1 + [H]	349
methoxycarbonyl	COC(=O)c1cccc(CO)c1	COC(=O)c1cccc([CH]O)c1 + [H]	348
methylthio	CSc1cccc(CO)c1	CSc1cccc([CH]O)c1 + [H]	348
ethyl	CCc1cccc(CO)c1	CCc1cccc([CH]O)c1 + [H]	349
phosphono	O=P(O)(O)c1cccc(CO)c1	O=P(O)(O)c1cccc([CH]O)c1 + [H]	346
azidocarbonyl	[N-]=[N+]=NC(=O)c1cccc(CO)c1	[N-]=[N+]=NC(=O)c1cccc([CH]O)c1 + [H]	347
methyl	Cc1cccc(CO)c1	Cc1cccc([CH]O)c1 + [H]	349
acetoxy	CC(=O)Oc1cccc(CO)c1	CC(=O)Oc1cccc([CH]O)c1 + [H]	348
cyano	N#Cc1cccc(CO)c1	N#Cc1cccc([CH]O)c1 + [H]	345
nitro	O=[N+]([O-])c1cccc(CO)c1	O=[N+]([O-])c1cccc([CH]O)c1 + [H]	346
2-hydroxyethyl	OCCc1cccc(CO)c1	O[CH]c1cccc(CCO)c1 + [H]	347
mercapto	OCc1cccc(S)c1	O[CH]c1cccc(S)c1 + [H]	348

Deprotonation enthalpy:

substituent	molecule	product	deprotonation enthalpy (kJ/mol)
cyano	N#CCOC(=O)CO	N#C[CH-]OC(=O)CO	1498
acetyl	CC(=O)COC(=O)CO	CC(=O)[CH-]OC(=O)CO	1465
carbamoyl	NC(=O)COC(=O)CO	NC(=O)[CH-]OC(=O)CO	1515
methoxycarbonyl	COC(=O)COC(=O)CO	COC(=O)[CH-]OC(=O)CO	1500
carboxy	O=C(O)COC(=O)CO	O=C(O)[CH-]OC(=O)CO	1486
methylsulfonyl	CS(=O)(=O)COC(=O)CO	CS(=O)(=O)[CH-]OC(=O)CO	1494
nitro	O=C(CO)OC[N+](=O)[O-]	O=C(CO)O[CH-][N+](=O)[O-]	1442
formyl	O=CCOC(=O)CO	O=C[CH-]OC(=O)CO	1458